**Geometry and vibrations (computed, gas phase, Å, at the energy minimum)**

C=CC/C=C/CC(C)(C)C, C10H18

28
C10H18
C 2.2420 -1.7041 2.1308
C 2.9443 -2.0120 1.0413
C 2.4569 -1.8828 -0.3760
C 1.0037 -1.5517 -0.4990
C 0.5262 -0.4275 -1.0336
C -0.9296 -0.1011 -1.1496
C -1.3995 1.1017 -0.3087
C -1.1763 0.8251 1.1753
C -2.8904 1.3033 -0.5672
C -0.6462 2.3671 -0.7122
H 1.2314 -1.3243 2.0651
H 2.6681 -1.8222 3.1163
H 3.9562 -2.3843 1.1580
H 3.0519 -1.1232 -0.8904
H 2.6634 -2.8253 -0.8927
H 0.3040 -2.2876 -0.1123
H 1.2324 0.3047 -1.4145
H -1.1711 0.1095 -2.1966
H -1.5148 -0.9776 -0.8583
H -1.5556 1.6510 1.7787
H -1.6956 -0.0848 1.4825
H -0.1164 0.7002 1.3967
H -3.2729 2.1451 0.0118
H -3.0785 1.5052 -1.6229
H -3.4573 0.4144 -0.2862
H -1.0329 3.2278 -0.1648
H -0.7617 2.5673 -1.7790
H 0.4183 2.2861 -0.4925

Vibrational wavenumbers, cm⁻¹: 36, 53, 87, 107, 153, 214, 231, 271, 275, 294, 319, 320, 350, 383, 410, 466, 521, 550, 604, 744, 830, 882, 924, 929, 936, 944, 952, 954, 961, 1002, 1023, 1034, 1048, 1061, 1110, 1128, 1179, 1234, 1240, 1284, 1306, 1326, 1328, 1333, 1357, 1387, 1401, 1402, 1428, 1451, 1476, 1479, 1486, 1492, 1493, 1510, 1514, 1524, 1689, 1724, 3008, 3015, 3021, 3023, 3028, 3052, 3058, 3096, 3097, 3100, 3103, 3107, 3110, 3129, 3137, 3144, 3154, 3239
Zero-point energy: 159.8 kcal/mol
Entropy at 298.15 K (vibrations below 60 cm^-1 counted as 60): 454.5 J/(mol K)
Rotational constants (GHz): 2.485, 0.600, 0.554

C=CC/C=C\CC(C)(C)C, C10H18

28
C10H18
C -1.4983 2.0867 3.5143
C -1.1330 1.4433 2.4066
C 0.0723 1.7941 1.5828
C 1.0733 0.6734 1.5703
C 1.4971 -0.0194 0.5080
C 1.0817 0.1682 -0.9194
C 0.1416 -0.9251 -1.4680
C 0.7922 -2.3008 -1.3470
C -0.1261 -0.6232 -2.9400
C -1.1779 -0.9148 -0.7016
H -0.9293 2.9300 3.8841
H -2.3712 1.7901 4.0773
H -1.7183 0.5971 2.0629
H 0.5337 2.6912 2.0026
H -0.2404 2.0348 0.5664
H 1.4709 0.4055 2.5435
H 2.2197 -0.8070 0.6911
H 0.5943 1.1351 -1.0555
H 1.9796 0.1805 -1.5447
H 1.7570 -2.3218 -1.8572
H 0.9515 -2.5756 -0.3043
H 0.1556 -3.0624 -1.7994
H -0.8001 -1.3650 -3.3704
H -0.5852 0.3597 -3.0585
H 0.8014 -0.6351 -3.5145
H -1.6716 0.0554 -0.7884
H -1.0162 -1.1214 0.3563
H -1.8546 -1.6735 -1.0974

Vibrational wavenumbers, cm⁻¹: 40, 48, 66, 97, 165, 210, 235, 273, 281, 290, 330, 342, 396, 406, 421, 431, 538, 560, 656, 715, 786, 890, 917, 926, 934, 950, 952, 961, 964, 985, 1011, 1022, 1042, 1057, 1092, 1139, 1199, 1238, 1253, 1281, 1290, 1305, 1321, 1328, 1345, 1400, 1401, 1427, 1439, 1456, 1478, 1485, 1489, 1494, 1495, 1511, 1514, 1524, 1688, 1707, 3019, 3020, 3022, 3028, 3034, 3073, 3090, 3094, 3097, 3099, 3102, 3107, 3110, 3136, 3140, 3153, 3158, 3235
Zero-point energy: 160.0 kcal/mol
Entropy at 298.15 K (vibrations below 60 cm^-1 counted as 60): 454.8 J/(mol K)
Rotational constants (GHz): 2.464, 0.616, 0.572

C=CC/C=C/CCN, C7H13N

21
C7H13N
C 3.1045 -2.0987 0.5612
C 2.0041 -1.6746 -0.0575
C 0.6093 -1.8782 0.4583
C -0.0694 -0.5737 0.7625
C -1.1839 -0.1469 0.1669
C -1.8536 1.1637 0.4405
C -1.7870 2.0941 -0.7656
N -0.4029 2.4863 -1.0124
H 3.0456 -2.6423 1.4954
H 4.0875 -1.9175 0.1519
H 2.0944 -1.1272 -0.9900
H 0.0160 -2.4208 -0.2812
H 0.6538 -2.4948 1.3590
H 0.4016 0.0527 1.5143
H -1.6425 -0.7759 -0.5931
H -1.3789 1.6540 1.2913
H -2.9031 0.9930 0.6911
H -2.3621 2.9963 -0.5569
H -2.2609 1.5969 -1.6219
H 0.1639 1.6616 -1.1669
H -0.3364 3.0520 -1.8472

Vibrational wavenumbers, cm⁻¹: 34, 75, 93, 115, 172, 232, 264, 360, 373, 386, 469, 510, 658, 810, 836, 878, 902, 917, 936, 954, 989, 1003, 1020, 1077, 1111, 1122, 1162, 1172, 1217, 1259, 1299, 1321, 1325, 1340, 1345, 1381, 1426, 1456, 1480, 1481, 1522, 1653, 1690, 1721, 2971, 3026, 3035, 3073, 3075, 3091, 3118, 3140, 3140, 3149, 3236, 3500, 3589
Zero-point energy: 118.2 kcal/mol
Entropy at 298.15 K (vibrations below 60 cm^-1 counted as 60): 407.2 J/(mol K)
Rotational constants (GHz): 4.199, 0.819, 0.724

C=CC/C=C\CCN, C7H13N

21
C7H13N
C -3.0586 -0.8896 1.3686
C -2.0082 -0.3843 0.7243
C -0.8470 0.2903 1.3963
C 0.4082 -0.5255 1.2591
C 1.4861 -0.2299 0.5253
C 1.6839 0.9681 -0.3521
C 1.6569 0.5825 -1.8285
N 0.3420 0.0490 -2.1769
H -3.8635 -1.3772 0.8378
H -3.1404 -0.8236 2.4460
H -1.9495 -0.4589 -0.3561
H -1.0774 0.4218 2.4558
H -0.7060 1.2803 0.9643
H 0.4095 -1.4610 1.8083
H 2.3024 -0.9462 0.5253
H 2.6509 1.4243 -0.1293
H 0.9145 1.7178 -0.1769
H 1.8323 1.4718 -2.4337
H 2.4779 -0.1169 -2.0300
H 0.1818 -0.8112 -1.6671
H 0.3041 -0.1817 -3.1603

Vibrational wavenumbers, cm⁻¹: 30, 55, 86, 138, 197, 261, 273, 321, 418, 428, 520, 569, 660, 741, 844, 882, 900, 906, 932, 956, 981, 1008, 1024, 1033, 1099, 1115, 1156, 1175, 1228, 1261, 1294, 1307, 1322, 1341, 1355, 1423, 1438, 1455, 1477, 1495, 1520, 1651, 1688, 1709, 2977, 3040, 3044, 3079, 3096, 3112, 3129, 3140, 3154, 3156, 3234, 3497, 3586
Zero-point energy: 118.5 kcal/mol
Entropy at 298.15 K (vibrations below 60 cm^-1 counted as 60): 403.4 J/(mol K)
Rotational constants (GHz): 3.431, 1.077, 0.898

C=CC/C=C/CS(C)(=O)=O, C7H12O2S

22
C7H12O2S
C 1.8192 2.3809 -2.4021
C 0.8654 2.0290 -1.5422
C -0.2954 1.1395 -1.8835
C -0.2332 -0.1509 -1.1206
C -1.1489 -0.5476 -0.2363
C -1.0480 -1.8233 0.5302
S -0.9146 -1.5543 2.2893
C 0.6358 -0.7300 2.4796
O -0.8175 -2.8384 2.9190
O -1.9524 -0.6407 2.6720
H 2.6413 3.0144 -2.1032
H 1.7960 2.0465 -3.4312
H 0.9150 2.3784 -0.5164
H -1.2351 1.6445 -1.6522
H -0.2836 0.9363 -2.9564
H 0.6342 -0.7778 -1.3069
H -2.0142 0.0709 -0.0295
H -1.9528 -2.4292 0.4524
H -0.1942 -2.4294 0.2299
H 0.6244 0.1944 1.9099
H 0.7238 -0.5228 3.5432
H 1.4350 -1.3904 2.1552

Vibrational wavenumbers, cm⁻¹: 26, 45, 83, 99, 119, 189, 214, 264, 278, 310, 339, 386, 417, 466, 513, 533, 660, 698, 770, 840, 883, 917, 941, 949, 970, 981, 1003, 1020, 1070, 1092, 1129, 1174, 1190, 1252, 1269, 1303, 1322, 1329, 1350, 1362, 1380, 1448, 1457, 1461, 1464, 1483, 1690, 1719, 3034, 3056, 3064, 3083, 3123, 3135, 3142, 3151, 3170, 3170, 3179, 3238
Zero-point energy: 113.5 kcal/mol
Entropy at 298.15 K (vibrations below 60 cm^-1 counted as 60): 450.3 J/(mol K)
Rotational constants (GHz): 2.704, 0.465, 0.442

CC(=O)C/C=C\CC(C)C, C9H16O

26
C9H16O
C 1.8632 1.8450 1.6600
C 0.4631 1.9222 1.1099
O 0.2133 2.4858 0.0670
C -0.6274 1.2398 1.9185
C -0.3941 -0.2480 2.0206
C -0.6601 -1.1243 1.0477
C -1.2208 -0.8133 -0.3044
C -0.3358 -1.3286 -1.4463
C 1.0288 -0.6509 -1.4407
C -1.0338 -1.1169 -2.7828
H 2.5561 2.3336 0.9826
H 2.1480 0.8019 1.7982
H 1.9001 2.3245 2.6390
H -1.5775 1.4661 1.4403
H -0.6365 1.6744 2.9196
H 0.0293 -0.6175 2.9464
H -0.4481 -2.1716 1.2409
H -1.3645 0.2616 -0.4297
H -2.2044 -1.2851 -0.3942
H -0.1910 -2.4038 -1.2971
H 0.9183 0.4249 -1.5869
H 1.5493 -0.8090 -0.4956
H 1.6573 -1.0405 -2.2416
H -1.1989 -0.0521 -2.9577
H -0.4316 -1.5012 -3.6059
H -2.0024 -1.6168 -2.8080

Vibrational wavenumbers, cm⁻¹: 31, 42, 62, 85, 106, 133, 221, 240, 246, 275, 354, 360, 388, 428, 485, 512, 570, 612, 714, 814, 844, 870, 911, 933, 941, 976, 981, 999, 1029, 1051, 1065, 1144, 1155, 1204, 1204, 1252, 1266, 1285, 1306, 1310, 1371, 1382, 1394, 1407, 1422, 1434, 1472, 1480, 1487, 1490, 1495, 1503, 1511, 1518, 1702, 1769, 3009, 3015, 3026, 3029, 3043, 3055, 3080, 3101, 3105, 3107, 3110, 3114, 3122, 3133, 3164, 3168
Zero-point energy: 145.3 kcal/mol
Entropy at 298.15 K (vibrations below 60 cm^-1 counted as 60): 459.8 J/(mol K)
Rotational constants (GHz): 1.897, 0.817, 0.706